**Computed conformers of C=C(/C=C/C(F)F)C1CCC1 (gas phase, atoms numbered as in the SMILES, hydrogens last, ±0.004 eV)**

conformer: shape | energy above the lowest (eV)
- 1: C1-C2-C3-C4 177°; C3-C4-C5-F6 121°; C1-C2-C8-C9 6° | 0.000
- 2: C1-C2-C3-C4 -176°; C3-C4-C5-F6 126°; C1-C2-C8-C9 -6° | 0.035
- 3: C1-C2-C3-C4 -39°; C3-C4-C5-F6 121°; C1-C2-C8-C9 -11° | 0.118
- 4: C1-C2-C3-C4 36°; C3-C4-C5-F6 121°; C1-C2-C8-C9 120° | 0.135
- 5: C1-C2-C3-C4 -180°; C3-C4-C5-F6 6°; C1-C2-C8-C9 125° | 0.157